**Bond lengths and angles of CC(C)(C)C/C=N\CC(N)=O, calculated (gas phase, atoms numbered as in the SMILES, hydrogens last)**

bond,length (Å)
C1-C2,1.526
C2-C3,1.528
C2-C4,1.527
C2-C5,1.544
C5-C6,1.500
C6=N7,1.273
N7-C8,1.455
C8-C9,1.520
C9-N10,1.348
C9=O11,1.217

angle,value (degrees)
C1-C2-C3,109.2
C1-C2-C4,109.4
C1-C2-C5,107.9
C3-C2-C4,109.6
C3-C2-C5,110.7
C4-C2-C5,110.0
C2-C5-C6,113.7
C5-C6-N7,128.7
C6-N7-C8,119.3
N7-C8-C9,112.6
C8-C9-N10,115.1
C8-C9-O11,120.5
N10-C9-O11,124.4